Electron affinities of radicals, computed (isolated molecules, 298.15 K, machine-learned potential, ±0.5 kcal/mol):

| radical | anion | electron affinity (kcal/mol) |
| --- | --- | --- |
| CC(=O)NCOC(=O)[CH]N(C)C | CC(=O)NCOC(=O)[CH-]N(C)C | 33.4 |
| [CH2]C(=O)NCOC(=O)CN(C)C | [CH2-]C(=O)NCOC(=O)CN(C)C | 45.8 |
| CS(=O)(=O)N1CCOC(C[O])C1 | CS(=O)(=O)N1CCOC(C[O-])C1 | 54.8 |
| [CH2]S(=O)(=O)N1CCOC(CO)C1 | [CH2-]S(=O)(=O)N1CCOC(CO)C1 | 56.9 |
| CC(=O)[N]COC(=O)CN(C)C | CC(=O)[N-]COC(=O)CN(C)C | 70.5 |
| CC(C)(C)c1cccc(OP([O])(=O)O)c1 | CC(C)(C)c1cccc(OP(=O)([O-])O)c1 | 106.8 |